## Proton affinities of CC(=O)Nc1cn[nH]c1, computed (gas phase, 298.15 K, machine-learned potential, ±2 kJ/mol)

ion formed	atom	proton affinity (kJ/mol)
CC(=O)Nc1c[nH][nH+]c1	N	903
CC(=[OH+])Nc1cn[nH]c1	O	881